Calculated bond dissociation enthalpies (isolated molecules, 298.15 K, some bonds left out, ±2 kJ/mol):

O=C(CCl)Nc1cccc(C(=O)O)c1

bond  radicals formed                     bond dissociation enthalpy (kJ/mol)
C-C   O=[C]Nc1cccc(C(=O)O)c1 + [CH2]Cl    357.3
C-Cl  [CH2]C(=O)Nc1cccc(C(=O)O)c1 + [Cl]  332.7
C-N   O=[C]CCl + [NH]c1cccc(C(=O)O)c1     361.2
C-N   [NH]C(=O)CCl + O=C(O)c1c[c]ccc1     474.9
C-C   O=C(CCl)Nc1c[c]ccc1 + O=[C]O        447.2
C-O   O=[C]c1cccc(NC(=O)CCl)c1 + [OH]     459.7
C-H   O=C([CH]Cl)Nc1cccc(C(=O)O)c1 + [H]  388.4
N-H   O=C(CCl)[N]c1cccc(C(=O)O)c1 + [H]   417.8
C-H   O=C(CCl)Nc1[c]ccc(C(=O)O)c1 + [H]   475.1
C-H   O=C(CCl)Nc1c[c]cc(C(=O)O)c1 + [H]   473.2
C-H   O=C(CCl)Nc1cc[c]c(C(=O)O)c1 + [H]   479.7
O-H   [O]C(=O)c1cccc(NC(=O)CCl)c1 + [H]   459.6
C-H   O=C(CCl)Nc1[c]c(C(=O)O)ccc1 + [H]   479.9

C=CC(CF)CC(C=C)c1ccco1

bond  radicals formed                  bond dissociation enthalpy (kJ/mol)
C-C   [CH]=C + C=CC(C[CH]CF)c1ccco1    420.7
C-C   C=C[CH]CC(C=C)c1ccco1 + [CH2]F   326.7
C-F   [CH2]C(C=C)CC(C=C)c1ccco1 + [F]  472.7
C-C   C=C[CH]CF + [CH2]C(C=C)c1ccco1   323.5
C-C   [CH2]C(C=C)CF + C=C[CH]c1ccco1   274.9
C-C   C=CC(CF)C[CH]c1ccco1 + [CH]=C    356.2
C-C   C=C[CH]CC(C=C)CF + [c]1ccco1     409.1
C-H   [CH]=CC(CF)CC(C=C)c1ccco1 + [H]  466.3
C-H   C=[C]C(CF)CC(C=C)c1ccco1 + [H]   452.2
C-H   C=C[C](CF)CC(C=C)c1ccco1 + [H]   358.0
C-H   C=CC([CH]F)CC(C=C)c1ccco1 + [H]  418.8
C-H   C=CC([CH]C(C=C)c1ccco1)CF + [H]  421.7
C-H   C=C[C](CC(C=C)CF)c1ccco1 + [H]   324.5
C-H   C=[C]C(CC(C=C)CF)c1ccco1 + [H]   455.3
C-H   [CH]=CC(CC(C=C)CF)c1ccco1 + [H]  464.7
C-H   C=CC(CF)CC(C=C)c1[c]cco1 + [H]   502.2
C-H   C=CC(CF)CC(C=C)c1c[c]co1 + [H]   500.9
C-H   C=CC(CF)CC(C=C)c1cc[c]o1 + [H]   500.8

CC(C)c1cc2ccc(O)cc2o1

bond  radicals formed                  bond dissociation enthalpy (kJ/mol)
C-C   [CH3] + C[CH]c1cc2ccc(O)cc2o1    305.1
C-C   C[CH]C + Oc1ccc2c[c]oc2c1        464.8
C-O   CC(C)c1cc2cc[c]cc2o1 + [OH]      462.4
C-H   [CH2]C(C)c1cc2ccc(O)cc2o1 + [H]  430.0
C-H   C[C](C)c1cc2ccc(O)cc2o1 + [H]    341.9
C-H   CC(C)c1[c]c2ccc(O)cc2o1 + [H]    502.0
C-H   CC(C)c1cc2[c]cc(O)cc2o1 + [H]    474.3
C-H   CC(C)c1cc2c[c]c(O)cc2o1 + [H]    475.7
O-H   CC(C)c1cc2ccc([O])cc2o1 + [H]    345.6
C-H   CC(C)c1cc2ccc(O)[c]c2o1 + [H]    484.4

NCC(=O)OCC=O

bond  radicals formed          bond dissociation enthalpy (kJ/mol)
C-N   [NH2] + [CH2]C(=O)OCC=O  346.0
C-C   [CH2]N + O=[C]OCC=O      371.1
C-O   NC[C]=O + [O]CC=O        416.7
C-C   [CH2]OC(=O)CN + [CH]=O   339.4
N-H   [NH]CC(=O)OCC=O + [H]    422.1
C-H   N[CH]C(=O)OCC=O + [H]    336.3
C-H   NCC(=O)O[CH]C=O + [H]    373.3
C-H   NCC(=O)OC[C]=O + [H]     375.1

C#CCCC(=O)C(=O)CCC(=O)O

bond  radicals formed                     bond dissociation enthalpy (kJ/mol)
C-C   [C]#C + [CH2]CC(=O)C(=O)CCC(=O)O    519.8
C-C   C#C[CH2] + [CH2]C(=O)C(=O)CCC(=O)O  298.1
C-C   C#CC[CH2] + O=[C]C(=O)CCC(=O)O      362.4
C-C   C#CCC[C]=O + O=[C]CCC(=O)O          312.2
C-C   C#CCCC(=O)[C]=O + [CH2]CC(=O)O      355.8
C-C   C#CCCC(=O)C([CH2])=O + [CH2]C(=O)O  334.3
C-C   C#CCCC(=O)C(=O)C[CH2] + O=[C]O      393.1
C-O   C#CCCC(=O)C(=O)CC[C]=O + [OH]       461.5
C-H   [C]#CCCC(=O)C(=O)CCC(=O)O + [H]     556.2
C-H   C#C[CH]CC(=O)C(=O)CCC(=O)O + [H]    372.5
C-H   C#CC[CH]C(=O)C(=O)CCC(=O)O + [H]    381.4
C-H   C#CCCC(=O)C(=O)[CH]CC(=O)O + [H]    387.2
C-H   C#CCCC(=O)C(=O)C[CH]C(=O)O + [H]    402.5
O-H   C#CCCC(=O)C(=O)CCC([O])=O + [H]     462.9

O=C(C=CC1CO1)OCCCO

bond  radicals formed                bond dissociation enthalpy (kJ/mol)
C-C   O=[C]OCCCO + [CH]=CC1CO1       449.0
C-C   [CH]=CC(=O)OCCCO + [CH]1CO1    457.0
C-O   O=[C]C=CC1CO1 + [O]CCCO        428.3
C-O   [O]C(=O)C=CC1CO1 + [CH2]CCO    389.0
C-C   [CH2]OC(=O)C=CC1CO1 + [CH2]CO  385.2
C-C   [CH2]COC(=O)C=CC1CO1 + [CH2]O  378.0
C-O   [CH2]CCOC(=O)C=CC1CO1 + [OH]   406.2
C-H   O=C([C]=CC1CO1)OCCCO + [H]     478.4
C-H   O=C(C=[C]C1CO1)OCCCO + [H]     465.4
C-H   O=C(C=C[C]1CO1)OCCCO + [H]     386.2
C-H   O=C(C=CC1[CH]O1)OCCCO + [H]    433.3
C-H   O=C(C=CC1CO1)O[CH]CCO + [H]    421.2
C-H   O=C(C=CC1CO1)OC[CH]CO + [H]    424.9
C-H   O=C(C=CC1CO1)OCC[CH]O + [H]    401.2
O-H   [O]CCCOC(=O)C=CC1CO1 + [H]     449.8

CC(C)(C=O)Cc1ccccc1

bond  radicals formed                bond dissociation enthalpy (kJ/mol)
C-C   [CH3] + C[C](C=O)Cc1ccccc1     318.2
C-C   C[C](C)Cc1ccccc1 + [CH]=O      337.9
C-C   C[C](C)C=O + [CH2]c1ccccc1     266.9
C-C   [CH2]C(C)(C)C=O + [c]1ccccc1   428.9
C-H   [CH2]C(C)(C=O)Cc1ccccc1 + [H]  425.7
C-H   CC(C)([C]=O)Cc1ccccc1 + [H]    371.9
C-H   CC(C)([CH]c1ccccc1)C=O + [H]   381.9
C-H   CC(C)(C=O)Cc1[c]cccc1 + [H]    469.9
C-H   CC(C)(C=O)Cc1c[c]ccc1 + [H]    470.7
C-H   CC(C)(C=O)Cc1cc[c]cc1 + [H]    472.4

C=COC(C=Cc1ccc(C)cc1)C1CC1

bond  radicals formed                       bond dissociation enthalpy (kJ/mol)
C-O   [CH]=C + Cc1ccc(C=CC([O])C2CC2)cc1    423.3
C-O   C=C[O] + Cc1ccc(C=C[CH]C2CC2)cc1      188.1
C-C   C=CO[CH]C1CC1 + [CH]=Cc1ccc(C)cc1     404.6
C-C   [CH]=CC(OC=C)C1CC1 + Cc1cc[c]cc1      491.5
C-C   C=COC(C=Cc1cc[c]cc1)C1CC1 + [CH3]     433.3
C-C   C=CO[CH]C=Cc1ccc(C)cc1 + [CH]1CC1     327.8
C-H   [CH]=COC(C=Cc1ccc(C)cc1)C1CC1 + [H]   469.4
C-H   C=[C]OC(C=Cc1ccc(C)cc1)C1CC1 + [H]    454.8
C-H   C=CO[C](C=Cc1ccc(C)cc1)C1CC1 + [H]    331.4
C-H   C=COC([C]=Cc1ccc(C)cc1)C1CC1 + [H]    456.7
C-H   C=COC(C=[C]c1ccc(C)cc1)C1CC1 + [H]    430.6
C-H   C=COC(C=Cc1[c]cc(C)cc1)C1CC1 + [H]    467.8
C-H   C=COC(C=Cc1c[c]c(C)cc1)C1CC1 + [H]    469.7
C-H   [CH2]c1ccc(C=CC(OC=C)C2CC2)cc1 + [H]  367.9
C-H   C=COC(C=Cc1ccc(C)cc1)[C]1CC1 + [H]    453.5
C-H   C=COC(C=Cc1ccc(C)cc1)C1[CH]C1 + [H]   457.2